Isomers (computed, isolated molecules, 298.15 K)

**C17H24N2O2 (±1.3 kJ/mol)**

isomer,enthalpy above the lowest of these (kJ/mol)
CN(C)c1ccccc1C(=O)N[C@@H]1CC[C@H]2OCCC[C@H]12,12
CN(C)c1ccccc1C(=O)N[C@@H]1CC[C@@H]2OCCC[C@@H]21,11
CN(C)c1ccccc1C(=O)N[C@@H]1CC[C@@H]2OCCC[C@H]21,10
CN(C)c1ccccc1C(=O)N[C@@H]1CC[C@H]2OCCC[C@@H]12,0

**C9H13NO4 (±1 kJ/mol)**

isomer,enthalpy above the lowest of these (kJ/mol)
COC(=O)[C@@H]1CCC(=O)[C@@H](C(N)=O)C1,2
COC(=O)[C@@H]1CCC(=O)[C@H](C(N)=O)C1,0

**C15H24N2O5S (±4 kJ/mol)**

isomer,enthalpy above the lowest of these (kJ/mol)
CC(C)(CC(=O)O)[C@@H]1[C@@H](Cc2cnon2)C[C@H](SCO)[C@H]1CO,88
C[C@@H]([C@@H](CO)N(C)C)[C@@H](C)c1nc(S(C)(=O)=O)c(C=O)cc1O,34
CN(CCCO)c1c(C(C)(C)C)cnc(S(C)(=O)=O)c1C(=O)O,0

**C14H25ClOS2 (±1.2 kJ/mol)**

isomer,enthalpy above the lowest of these (kJ/mol)
CS[C@@H]1CS[C@@]2(C(C)(C)C)COCC[C@@H]2[C@H](Cl)C1,26
CS[C@@H]1CS[C@@]2(C(C)(C)C)COCC[C@@H]2[C@@H](Cl)C1,17
CS[C@@H]1CS[C@]2(C(C)(C)C)COCC[C@@H]2[C@@H](Cl)C1,10
CS[C@@H]1CS[C@@]2(C(C)(C)C)COCC[C@H]2[C@@H](Cl)C1,0